Computed isomers (isolated molecules, 298.15 K)

**C7H13ClOSi (±0.2 kcal/mol)**

| isomer | enthalpy above the lowest of these (kcal/mol) |
| --- | --- |
| C=C[C@@H]([SiH3])OC/C=C\CCl | 0.4 |
| C=C[C@@H]([SiH3])OC/C=C/CCl | 0.0 |

**C15H22FN5O (±0.9 kcal/mol)**

| isomer | enthalpy above the lowest of these (kcal/mol) |
| --- | --- |
| F[C@@]12CCC[C@@H]1[C@H]1OCCC[C@@H]1N[C@@H]2CNc1ncncn1 | 0.0 |
| O=C(N[C@@H]1CCCC[C@@H]2CNCN[C@@H]2C1)c1nnccc1F | 39.1 |

**C14H23NO3S (±0.3 kcal/mol)**

| isomer | enthalpy above the lowest of these (kcal/mol) |
| --- | --- |
| O=C(C1CCCC1)[C@@]1(CN[C@@H]2CCS2)COC[C@@H]1O | 0.2 |
| O=C(C1CCCC1)[C@@]1(CN[C@H]2CCS2)COC[C@H]1O | 1.1 |
| O=C(C1CCCC1)[C@@]1(CN[C@@H]2CCS2)COC[C@H]1O | 0.0 |
| O=C(C1CCCC1)[C@@]1(CN[C@H]2CCS2)COC[C@@H]1O | 2.4 |

**C6H5N3O4 (±0.2 kcal/mol)**

| isomer | enthalpy above the lowest of these (kcal/mol) |
| --- | --- |
| N#CC[C@@H]1C(=O)NC(=O)[C@@H]1[N+](=O)[O-] | 1.4 |
| N#CC[C@@H]1C(=O)NC(=O)[C@H]1[N+](=O)[O-] | 0.0 |

**C15H13N5O2S (±0.3 kcal/mol)**

| isomer | enthalpy above the lowest of these (kcal/mol) |
| --- | --- |
| O=S(=O)(Nc1cccc(/C=N\c2ccccc2)c1)c1c[nH]nn1 | 3.5 |
| O=S(=O)(Nc1cccc(/C=N/c2ccccc2)c1)c1c[nH]nn1 | 0.0 |

**C9H17NS (±0.2 kcal/mol)**

| isomer | enthalpy above the lowest of these (kcal/mol) |
| --- | --- |
| C1CNCC[C@@H]2SCC[C@H]2C1 | 0.0 |
| C1CNCC[C@@H]2SCC[C@@H]2C1 | 1.8 |

**C13H20N4O3S (±0.9 kcal/mol)**

| isomer | enthalpy above the lowest of these (kcal/mol) |
| --- | --- |
| C#C[C@@]1(S(=O)(=O)N(CNN)c2ccc[nH]2)CC[C@H]1COC | 102.0 |
| NN[C@@H]1CCC[C@H](CC(=O)c2cnccc2S(N)(=O)=O)C1 | 24.1 |
| COCCCOc1ncnnc1C(=O)N[C@@H]1CCCCS1 | 29.4 |
| CCOc1cc(/N=N/[C@@H]2CCC[C@@H](C(N)=O)S2)n(C)c1O | 30.1 |
| CS(=O)(=O)[C@@H]1CCCO[C@@H](/C=N/c2cc(NN)ccn2)C1 | 42.6 |
| CN[C@]1(S(C)(=O)=O)CC[C@H](NC(=O)c2cnccn2)CC1 | 0.0 |

**C5H8F3NO2 (±0.2 kcal/mol)**

| isomer | enthalpy above the lowest of these (kcal/mol) |
| --- | --- |
| N[C@@H](O)[C@@H]1C[C@H]1OC(F)(F)F | 0.2 |
| N[C@@H](O)[C@H]1C[C@@H]1OC(F)(F)F | 0.0 |
| N[C@@H](O)[C@H]1C[C@H]1OC(F)(F)F | 0.9 |
| N[C@@H](O)[C@@H]1C[C@@H]1OC(F)(F)F | 1.3 |